Enthalpies of isomers, calculated (gas phase, 298.15 K):

C7H10OS (±0.4 kcal/mol):

isomer: ΔH relative to the lowest isomer listed (kcal/mol)
C[S@@](=O)C1=C[C@H]1C1CC1: 63.6
C#CCCC(=O)SCC: 0.0

C21H24N2 (±0.3 kcal/mol):

CN(C)/C(=N/[C@@H]1C[C@H]2C[C@H]21)c1cccc(Cc2ccccc2)c1: 0.6
CN(C)/C(=N/[C@@H]1C[C@@H]2C[C@@H]21)c1cccc(Cc2ccccc2)c1: 0.0

C14H24 (±0.2 kcal/mol):

C1CC[C@@H]2CCC[C@@H]3CC[C@@H]3[C@@H]2CC1: 4.4
C1CC[C@@H]2CCC[C@H]3CC[C@@H]3[C@@H]2CC1: 3.8
C1CC[C@@H]2CCC[C@H]3CC[C@@H]3[C@H]2CC1: 2.1
C1CC[C@@H]2CCC[C@@H]3CC[C@@H]3[C@H]2CC1: 0.0

C9H15NO (±0.5 kcal/mol):

C#CCCOC(=N)CC(C)C: 30.9
C=C(C)COC(=N)CC1CC1: 25.6
C=C(C)CC(=N)OCC1CC1: 24.9
C#CCCN(C=O)CC(C)C: 23.7
C=CCCOC(=N)CCC=C: 23.1
CC#CCN(C=O)CC(C)C: 21.3
O=CC1CCN(C2CC2)CC1: 18.9
C=CCCN(C=O)CCC=C: 15.9
O=C[C@@H]1CCC[C@H](C2CC2)N1: 13.7
C=CN1CCC(C(C)=O)CC1: 3.3
C=C[C@@H]1CCC[C@H](C(C)=O)N1: 2.0
O=CN1CCC(C2CC2)CC1: 0.0